**Conformers, computed (gas phase, atoms numbered as in the SMILES, hydrogens last, machine-learned potential, ±0.1 kcal/mol)**

**CC(=O)COC(=N)Cc1ccc(N)cc1**

| conformer | shape | ΔE (kcal/mol) |
| --- | --- | --- |
| 1 | C1-C2-C4-O5 164°; C2-C4-O5-C6 -70°; C4-O5-C6-N7 -7°; O5-C6-C8-C9 178°; C6-C8-C9-C10 81° | 0.00 |
| 2 | C1-C2-C4-O5 -162°; C2-C4-O5-C6 69°; C4-O5-C6-N7 5°; O5-C6-C8-C9 -179°; C6-C8-C9-C10 90° | 0.00 |
| 3 | C1-C2-C4-O5 -164°; C2-C4-O5-C6 69°; C4-O5-C6-N7 7°; O5-C6-C8-C9 179°; C6-C8-C9-C10 -78° | 0.01 |
| 4 | C1-C2-C4-O5 -6°; C2-C4-O5-C6 -79°; C4-O5-C6-N7 -3°; O5-C6-C8-C9 -70°; C6-C8-C9-C10 -86° | 0.83 |
| 5 | C1-C2-C4-O5 180°; C2-C4-O5-C6 179°; C4-O5-C6-N7 0°; O5-C6-C8-C9 176°; C6-C8-C9-C10 92° | 2.30 |

**C=CO[C@H](/C=C/Cl)COC**

| conformer | shape | ΔE (kcal/mol) |
| --- | --- | --- |
| 1 | C1-C2-O3-C4 8°; C2-O3-C4-C5 -84°; O3-C4-C5-C6 -2°; O3-C4-C8-O9 -177°; C4-C8-O9-C10 -178° | 0.00 |
| 2 | C1-C2-O3-C4 -2°; C2-O3-C4-C5 -157°; O3-C4-C5-C6 3°; O3-C4-C8-O9 -171°; C4-C8-O9-C10 -176° | 0.29 |
| 3 | C1-C2-O3-C4 -2°; C2-O3-C4-C5 -157°; O3-C4-C5-C6 130°; O3-C4-C8-O9 -168°; C4-C8-O9-C10 -177° | 0.94 |
| 4 | C1-C2-O3-C4 -161°; C2-O3-C4-C5 -158°; O3-C4-C5-C6 4°; O3-C4-C8-O9 -174°; C4-C8-O9-C10 -177° | 1.17 |
| 5 | C1-C2-O3-C4 -1°; C2-O3-C4-C5 -156°; O3-C4-C5-C6 4°; O3-C4-C8-O9 -174°; C4-C8-O9-C10 84° | 1.64 |